Proton affinities, calculated (gas phase, 298.15 K, ±0.02 eV)

**COC(=O)OCCCO**

ion formed	atom	proton affinity (eV)
COC(=[OH+])OCCCO	O	9.045

**COC(=O)OCCCl**

ion formed	atom	proton affinity (eV)
COC(=[OH+])OCCCl	O	8.610
COC(=O)[OH+]CCCl	O	7.759
C[OH+]C(=O)OCCCl	O	7.633

**COC(=O)OCCF**

ion formed	atom	proton affinity (eV)
COC(=[OH+])OCCF	O	8.603
COC(=O)[OH+]CCF	O	7.680
C[OH+]C(=O)OCCF	O	7.615

**COC(=O)OCCN**

ion formed	atom	proton affinity (eV)
COC(=O)OCC[NH3+]	N	9.725

**COC(=O)OCCc1ccccc1**

ion formed	atom	proton affinity (eV)
COC(=[OH+])OCCc1ccccc1	O	8.910
COC(=O)[OH+]CCc1ccccc1	O	8.131
C[OH+]C(=O)OCCc1ccccc1	O	8.061

**COC(=O)OCCl**

ion formed	atom	proton affinity (eV)
COC(=[OH+])OCCl	O	8.335
COC(=O)[OH+]CCl	O	7.376
C[OH+]C(=O)OCCl	O	7.370